## Bonds broken and formed, computed (isolated molecules, 298.15 K, bond dissociation enthalpies in kcal/mol, ±0.4 kcal/mol)

C=NCCF + [H][H] -> CF + C=NC
Broken: C-C in C=NCCF 79.9, H-H in [H][H] 104.1
Formed: C-H in CF 101.0, C-H in C=NC 88.5
ΔH = 184.0 - 189.5 = -5.5 kcal/mol

C=NCCO + OO -> O + C=NCC(O)O
Broken: H-C in C=NCCO 94.9, O-O in OO 50.1
Formed: H-O in O 118.6, C-O in C=NCC(O)O 99.7
ΔH = 145.0 - 218.3 = -73.3 kcal/mol

C=NCN(C)C + N -> CN(C)N + C=NC
Broken: N-C in C=NCN(C)C 69.0, N-H in N 107.2
Formed: N-N in CN(C)N 62.4, C-H in C=NC 88.5
ΔH = 176.2 - 150.9 = 25.3 kcal/mol

C=NCO + O -> C=NO + CO
Broken: N-C in C=NCO 72.6, O-H in O 118.6
Formed: N-O in C=NO 61.2, C-H in CO 96.0
ΔH = 191.2 - 157.2 = 34.0 kcal/mol